Electron affinities of radicals (calculated, isolated molecules, 298.15 K, ±2 kJ/mol)

radical: anion | electron affinity (kJ/mol)
C=CCC([NH])CS(C)(=O)=O: C=CCC([NH-])CS(C)(=O)=O | 173
C=C(C)CC#Cc1ccc([NH])cc1: C=C(C)CC#Cc1ccc([NH-])cc1 | 183
C=CCC(N)[CH]S(C)(=O)=O: C=CCC(N)[CH-]S(C)(=O)=O | 209
C=CCOC(=O)[CH][Si](C)(C)C: C=CCOC(=O)[CH-][Si](C)(C)C | 217
[CH2]S(=O)(=O)CC(N)CC=C: C=CCC(N)CS([CH2-])(=O)=O | 228